# Enthalpies of homolysis (calculated, isolated molecules, 298.15 K, some bonds left out, ±2 kJ/mol)

## C=CC(CCC(F)(F)F)CC1CC1

| bond | radicals formed | enthalpy of homolysis (kJ/mol) |
| --- | --- | --- |
| C-C | vinyl radical ([CH]=C) + FC(F)(F)CC[CH]CC1CC1 | 416.1 |
| C-C | C=C[CH]CC1CC1 + [CH2]CC(F)(F)F | 316.1 |
| C-C | [CH2]C(C=C)CC1CC1 + [CH2]C(F)(F)F | 391.0 |
| C-C | [CH2]CC(C=C)CC1CC1 + F[C](F)F | 427.2 |
| C-F | C=CC(CC[C](F)F)CC1CC1 + fluorine atom ([F]) | 534.7 |
| C-C | C=C[CH]CCC(F)(F)F + [CH2]C1CC1 | 305.0 |
| C-C | [CH2]C(C=C)CCC(F)(F)F + [CH]1CC1 | 413.1 |
| C-H | [CH]=CC(CCC(F)(F)F)CC1CC1 + hydrogen atom ([H]) | 464.0 |
| C-H | C=[C]C(CCC(F)(F)F)CC1CC1 + hydrogen atom ([H]) | 451.9 |
| C-H | C=C[C](CCC(F)(F)F)CC1CC1 + hydrogen atom ([H]) | 351.0 |
| C-H | C=CC([CH]CC(F)(F)F)CC1CC1 + hydrogen atom ([H]) | 417.0 |
| C-H | C=CC(C[CH]C(F)(F)F)CC1CC1 + hydrogen atom ([H]) | 424.0 |
| C-H | C=CC([CH]C1CC1)CCC(F)(F)F + hydrogen atom ([H]) | 405.0 |
| C-H | C=CC(CCC(F)(F)F)C[C]1CC1 + hydrogen atom ([H]) | 441.9 |
| C-H | C=CC(CCC(F)(F)F)CC1[CH]C1 + hydrogen atom ([H]) | 454.8 |

## CC(=O)OC=CB(O)O

| bond | radicals formed | enthalpy of homolysis (kJ/mol) |
| --- | --- | --- |
| C-C | methyl radical ([CH3]) + O=[C]OC=CB(O)O | 399.7 |
| C-O | acetyl radical (C[C]=O) + [O]C=CB(O)O | 307.9 |
| C-O | CC([O])=O + [CH]=CB(O)O | 423.1 |
| C-B | [CH]=COC(C)=O + O[B]O | 509.0 |
| B-O | CC(=O)OC=C[B]O + hydroxyl radical ([OH]) | 628.9 |
| C-H | [CH2]C(=O)OC=CB(O)O + hydrogen atom ([H]) | 412.1 |
| C-H | CC(=O)O[C]=CB(O)O + hydrogen atom ([H]) | 469.3 |
| C-H | CC(=O)OC=[C]B(O)O + hydrogen atom ([H]) | 452.9 |
| O-H | CC(=O)OC=CB([O])O + hydrogen atom ([H]) | 488.4 |

## NNC(=O)NC(N)=O

| bond | radicals formed | enthalpy of homolysis (kJ/mol) |
| --- | --- | --- |
| N-N | amino radical ([NH2]) + [NH]C(=O)NC(N)=O | 314.3 |
| C-N | [NH]N + NC(=O)N[C]=O | 340.6 |
| C-N | NN[C]=O + [NH]C(N)=O | 428.1 |
| C-N | [NH]C(=O)NN + N[C]=O | 425.3 |
| C-N | NNC(=O)N[C]=O + amino radical ([NH2]) | 424.8 |
| N-H | [NH]NC(=O)NC(N)=O + hydrogen atom ([H]) | 350.4 |
| N-H | N[N]C(=O)NC(N)=O + hydrogen atom ([H]) | 332.5 |
| N-H | NNC(=O)[N]C(N)=O + hydrogen atom ([H]) | 474.6 |
| N-H | [NH]C(=O)NC(=O)NN + hydrogen atom ([H]) | 468.2 |

## CC(N)(Oc1cc(C(=O)O)c(O)nn1)S(N)(=O)=O

| bond | radicals formed | enthalpy of homolysis (kJ/mol) |
| --- | --- | --- |
| C-C | methyl radical ([CH3]) + N[C](Oc1cc(C(=O)O)c(O)nn1)S(N)(=O)=O | 361.7 |
| C-N | C[C](Oc1cc(C(=O)O)c(O)nn1)S(N)(=O)=O + amino radical ([NH2]) | 373.4 |
| C-O | C[C](N)S(N)(=O)=O + [O]c1cc(C(=O)O)c(O)nn1 | 278.5 |
| C-C | CC(N)(Oc1c[c]c(O)nn1)S(N)(=O)=O + O=[C]O | 440.3 |
| C-O | CC(N)(Oc1cc([C]=O)c(O)nn1)S(N)(=O)=O + hydroxyl radical ([OH]) | 467.2 |
| C-O | CC(N)(Oc1cc(C(=O)O)[c]nn1)S(N)(=O)=O + hydroxyl radical ([OH]) | 487.6 |
| C-S | C[C](N)Oc1cc(C(=O)O)c(O)nn1 + N[S](=O)=O | 283.8 |
| N-S | CC(N)(Oc1cc(C(=O)O)c(O)nn1)[S](=O)=O + amino radical ([NH2]) | 313.7 |
| C-H | [CH2]C(N)(Oc1cc(C(=O)O)c(O)nn1)S(N)(=O)=O + hydrogen atom ([H]) | 431.8 |
| N-H | CC([NH])(Oc1cc(C(=O)O)c(O)nn1)S(N)(=O)=O + hydrogen atom ([H]) | 436.2 |
| C-H | CC(N)(Oc1[c]c(C(=O)O)c(O)nn1)S(N)(=O)=O + hydrogen atom ([H]) | 480.6 |
| O-H | CC(N)(Oc1cc(C([O])=O)c(O)nn1)S(N)(=O)=O + hydrogen atom ([H]) | 478.9 |
| O-H | CC(N)(Oc1cc(C(=O)O)c([O])nn1)S(N)(=O)=O + hydrogen atom ([H]) | 407.8 |
| N-H | CC(N)(Oc1cc(C(=O)O)c(O)nn1)S([NH])(=O)=O + hydrogen atom ([H]) | 459.9 |

## CC(=O)Nc1csc(C(=O)O)n1

| bond | radicals formed | enthalpy of homolysis (kJ/mol) |
| --- | --- | --- |
| C-C | methyl radical ([CH3]) + O=[C]Nc1csc(C(=O)O)n1 | 377.5 |
| C-N | acetyl radical (C[C]=O) + [NH]c1csc(C(=O)O)n1 | 354.9 |
| C-N | CC([NH])=O + O=C(O)c1n[c]cs1 | 483.8 |
| C-C | CC(=O)Nc1cs[c]n1 + O=[C]O | 437.3 |
| C-O | CC(=O)Nc1csc([C]=O)n1 + hydroxyl radical ([OH]) | 458.3 |
| C-H | [CH2]C(=O)Nc1csc(C(=O)O)n1 + hydrogen atom ([H]) | 409.9 |
| N-H | CC(=O)[N]c1csc(C(=O)O)n1 + hydrogen atom ([H]) | 416.5 |
| C-H | CC(=O)Nc1[c]sc(C(=O)O)n1 + hydrogen atom ([H]) | 500.7 |
| O-H | CC(=O)Nc1csc(C([O])=O)n1 + hydrogen atom ([H]) | 467.3 |

## C=Cc1cc2cccc(C(C)=O)c2[nH]1

| bond | radicals formed | enthalpy of homolysis (kJ/mol) |
| --- | --- | --- |
| C-C | vinyl radical ([CH]=C) + CC(=O)c1cccc2c[c][nH]c12 | 523.6 |
| C-C | C=Cc1cc2ccc[c]c2[nH]1 + acetyl radical (C[C]=O) | 437.3 |
| C-C | C=Cc1cc2cccc([C]=O)c2[nH]1 + methyl radical ([CH3]) | 362.2 |
| C-H | [CH]=Cc1cc2cccc(C(C)=O)c2[nH]1 + hydrogen atom ([H]) | 466.4 |
| C-H | C=[C]c1cc2cccc(C(C)=O)c2[nH]1 + hydrogen atom ([H]) | 433.4 |
| C-H | C=Cc1[c]c2cccc(C(C)=O)c2[nH]1 + hydrogen atom ([H]) | 502.8 |
| C-H | C=Cc1cc2[c]ccc(C(C)=O)c2[nH]1 + hydrogen atom ([H]) | 472.8 |
| C-H | C=Cc1cc2c[c]cc(C(C)=O)c2[nH]1 + hydrogen atom ([H]) | 474.0 |
| C-H | C=Cc1cc2cc[c]c(C(C)=O)c2[nH]1 + hydrogen atom ([H]) | 470.0 |
| C-H | [CH2]C(=O)c1cccc2cc(C=C)[nH]c12 + hydrogen atom ([H]) | 404.2 |
| N-H | C=CC1=Cc2cccc(C(C)=O)c2[N]1 + hydrogen atom ([H]) | 407.6 |